**Conformers (calculated, isolated molecules, atoms numbered as in the SMILES, hydrogens last, ±0.1 kcal/mol)**

CC(=O)N/C=C/C=C/C=C/c1ccco1

{"conformer": "1", "shape": "C1-C2-N4-C5 -178°; C2-N4-C5-C6 180°; C5-C6-C7-C8 180°; C7-C8-C9-C10 -180°; C9-C10-C11-C12 -180°", "delta_e_kcal_per_mol": 0.00}
{"conformer": "2", "shape": "C1-C2-N4-C5 -178°; C2-N4-C5-C6 179°; C5-C6-C7-C8 180°; C7-C8-C9-C10 180°; C9-C10-C11-C12 0°", "delta_e_kcal_per_mol": 1.16}
{"conformer": "3", "shape": "C1-C2-N4-C5 0°; C2-N4-C5-C6 -180°; C5-C6-C7-C8 180°; C7-C8-C9-C10 -180°; C9-C10-C11-C12 -180°", "delta_e_kcal_per_mol": 1.27}
{"conformer": "4", "shape": "C1-C2-N4-C5 177°; C2-N4-C5-C6 1°; C5-C6-C7-C8 -179°; C7-C8-C9-C10 -179°; C9-C10-C11-C12 -180°", "delta_e_kcal_per_mol": 1.83}
{"conformer": "5", "shape": "C1-C2-N4-C5 176°; C2-N4-C5-C6 2°; C5-C6-C7-C8 -180°; C7-C8-C9-C10 -179°; C9-C10-C11-C12 0°", "delta_e_kcal_per_mol": 3.06}

CC(=O)N/C=C/C=C\C=C\c1ccco1

{"conformer": "1", "shape": "C1-C2-N4-C5 -178°; C2-N4-C5-C6 180°; C5-C6-C7-C8 -180°; C7-C8-C9-C10 180°; C9-C10-C11-C12 -180°", "delta_e_kcal_per_mol": 0.00}
{"conformer": "2", "shape": "C1-C2-N4-C5 177°; C2-N4-C5-C6 -179°; C5-C6-C7-C8 -180°; C7-C8-C9-C10 179°; C9-C10-C11-C12 -1°", "delta_e_kcal_per_mol": 1.44}
{"conformer": "3", "shape": "C1-C2-N4-C5 -177°; C2-N4-C5-C6 -1°; C5-C6-C7-C8 179°; C7-C8-C9-C10 -179°; C9-C10-C11-C12 -180°", "delta_e_kcal_per_mol": 1.93}
{"conformer": "4", "shape": "C1-C2-N4-C5 0°; C2-N4-C5-C6 180°; C5-C6-C7-C8 -180°; C7-C8-C9-C10 -180°; C9-C10-C11-C12 0°", "delta_e_kcal_per_mol": 2.65}
{"conformer": "5", "shape": "C1-C2-N4-C5 -177°; C2-N4-C5-C6 -2°; C5-C6-C7-C8 180°; C7-C8-C9-C10 -180°; C9-C10-C11-C12 1°", "delta_e_kcal_per_mol": 2.78}

O=CCOC(=O)/C=C/CCO

{"conformer": "1", "shape": "O1-C2-C3-O4 0°; C2-C3-O4-C5 -75°; C3-O4-C5-O6 -7°; O4-C5-C7-C8 179°; C7-C8-C9-C10 -106°", "delta_e_kcal_per_mol": 0.00}
{"conformer": "2", "shape": "O1-C2-C3-O4 2°; C2-C3-O4-C5 74°; C3-O4-C5-O6 7°; O4-C5-C7-C8 3°; C7-C8-C9-C10 -107°", "delta_e_kcal_per_mol": 0.57}
{"conformer": "3", "shape": "O1-C2-C3-O4 1°; C2-C3-O4-C5 76°; C3-O4-C5-O6 5°; O4-C5-C7-C8 -179°; C7-C8-C9-C10 13°", "delta_e_kcal_per_mol": 1.18}
{"conformer": "4", "shape": "O1-C2-C3-O4 -1°; C2-C3-O4-C5 -75°; C3-O4-C5-O6 -6°; O4-C5-C7-C8 180°; C7-C8-C9-C10 -116°", "delta_e_kcal_per_mol": 1.35}
{"conformer": "5", "shape": "O1-C2-C3-O4 -1°; C2-C3-O4-C5 -76°; C3-O4-C5-O6 -5°; O4-C5-C7-C8 179°; C7-C8-C9-C10 -2°", "delta_e_kcal_per_mol": 1.44}